# Calculated bond strengths (gas phase, 298.15 K, from a machine-learned potential, ±0.6 kcal/mol)

## Sc1ccc2ccc(C3CC3)cc2n1

bond: radicals formed | bond dissociation enthalpy (kcal/mol)
C-S: [SH] + [c]1ccc2ccc(C3CC3)cc2n1 | 84.6
C-C: Sc1ccc2cc[c]cc2n1 + [CH]1CC1 | 113.2
S-H: [S]c1ccc2ccc(C3CC3)cc2n1 + [H] | 86.7
C-H: Sc1[c]cc2ccc(C3CC3)cc2n1 + [H] | 113.7
C-H: Sc1c[c]c2ccc(C3CC3)cc2n1 + [H] | 112.5
C-H: Sc1ccc2[c]cc(C3CC3)cc2n1 + [H] | 112.7
C-H: Sc1ccc2c[c]c(C3CC3)cc2n1 + [H] | 112.4
C-H: Sc1ccc2ccc([C]3CC3)cc2n1 + [H] | 97.0
C-H: Sc1ccc2ccc(C3[CH]C3)cc2n1 + [H] | 108.3
C-H: Sc1ccc2ccc(C3CC3)[c]c2n1 + [H] | 114.7

## Sc1ccc2ccc(C3CC3)nc2c1

C-S: [SH] + [c]1ccc2ccc(C3CC3)nc2c1 | 88.1
C-C: Sc1ccc2cc[c]nc2c1 + [CH]1CC1 | 110.2
S-H: [S]c1ccc2ccc(C3CC3)nc2c1 + [H] | 80.8
C-H: Sc1[c]cc2ccc(C3CC3)nc2c1 + [H] | 113.4
C-H: Sc1c[c]c2ccc(C3CC3)nc2c1 + [H] | 112.8
C-H: Sc1ccc2[c]cc(C3CC3)nc2c1 + [H] | 112.3
C-H: Sc1ccc2c[c]c(C3CC3)nc2c1 + [H] | 113.2
C-H: Sc1ccc2ccc([C]3CC3)nc2c1 + [H] | 100.8
C-H: Sc1ccc2ccc(C3[CH]C3)nc2c1 + [H] | 109.2
C-H: Sc1[c]c2nc(C3CC3)ccc2cc1 + [H] | 114.9

## Sc1ccc2ccccc2n1

C-S: [SH] + [c]1ccc2ccccc2n1 | 84.6
S-H: [S]c1ccc2ccccc2n1 + [H] | 86.9
C-H: Sc1[c]cc2ccccc2n1 + [H] | 113.6
C-H: Sc1c[c]c2ccccc2n1 + [H] | 112.6
C-H: Sc1ccc2[c]cccc2n1 + [H] | 112.9
C-H: Sc1ccc2c[c]ccc2n1 + [H] | 113.2
C-H: Sc1ccc2cc[c]cc2n1 + [H] | 112.7
C-H: Sc1ccc2ccc[c]c2n1 + [H] | 114.9

## Sc1ccc2cccnc2c1

C-S: [SH] + [c]1ccc2cccnc2c1 | 88.1
S-H: [S]c1ccc2cccnc2c1 + [H] | 81.1
C-H: Sc1[c]cc2cccnc2c1 + [H] | 113.4
C-H: Sc1c[c]c2cccnc2c1 + [H] | 112.9
C-H: Sc1ccc2[c]ccnc2c1 + [H] | 112.4
C-H: Sc1ccc2c[c]cnc2c1 + [H] | 113.6
C-H: Sc1ccc2cc[c]nc2c1 + [H] | 106.2
C-H: Sc1[c]c2ncccc2cc1 + [H] | 115.1